**Bond dissociation enthalpies (computed, isolated molecules, 298.15 K, ±0.02 eV)**

**CCCOc1ncon1**

bond	radicals formed	bond dissociation enthalpy (eV)
C-C	[CH3] + [CH2]COc1ncon1	3.946
C-C	[CH2]C + [CH2]Oc1ncon1	3.929
C-O	[CH2]CC + [O]c1ncon1	3.277
C-O	CCC[O] + [c]1ncon1	4.859
C-H	[CH2]CCOc1ncon1 + [H]	4.419
C-H	C[CH]COc1ncon1 + [H]	4.329
C-H	CC[CH]Oc1ncon1 + [H]	4.290
C-H	CCCOc1n[c]on1 + [H]	5.147

**C#Cc1cc[nH]n1**

bond	radicals formed	bond dissociation enthalpy (eV)
C-C	[C]#C + [c]1cc[nH]n1	6.222
C-H	[C]#Cc1cc[nH]n1 + [H]	5.681
C-H	C#Cc1[c]c[nH]n1 + [H]	5.269
C-H	C#Cc1c[c][nH]n1 + [H]	5.191
N-H	C#CC1=N[N]C=C1 + [H]	4.527

**NCNC(=O)NCBr**

bond	radicals formed	bond dissociation enthalpy (eV)
C-N	[NH2] + [CH2]NC(=O)NCBr	3.661
C-N	[CH2]N + [NH]C(=O)NCBr	3.874
C-N	[NH]CN + O=[C]NCBr	4.222
C-N	NCN[C]=O + [NH]CBr	4.135
C-N	[NH]C(=O)NCN + [CH2]Br	3.987
C-Br	[CH2]NC(=O)NCN + [Br]	2.869
N-H	[NH]CNC(=O)NCBr + [H]	4.483
C-H	N[CH]NC(=O)NCBr + [H]	4.020
N-H	NC[N]C(=O)NCBr + [H]	4.604
N-H	NCNC(=O)[N]CBr + [H]	4.513
C-H	NCNC(=O)N[CH]Br + [H]	4.189